Calculated conformers (isolated molecules, atoms numbered as in the SMILES, hydrogens last, from a machine-learned potential, ±0.1 kcal/mol):

CC(=O)N[C@]1(F)C[C@@]2(C)O[C@@]2(Nc2cnc(Br)nc2Br)C1:

conformer: shape | energy above the lowest (kcal/mol)
- 1: C1-C2-N4-C5 178°; C2-N4-C5-F6 -180°; O10-C11-N12-C13 -136°; C11-N12-C13-C14 -15° | 0.00
- 2: C1-C2-N4-C5 179°; C2-N4-C5-F6 -176°; O10-C11-N12-C13 81°; C11-N12-C13-C14 -30° | 0.91
- 3: C1-C2-N4-C5 -180°; C2-N4-C5-F6 180°; O10-C11-N12-C13 60°; C11-N12-C13-C14 8° | 1.48
- 4: C1-C2-N4-C5 -165°; C2-N4-C5-F6 72°; O10-C11-N12-C13 62°; C11-N12-C13-C14 4° | 2.69
- 5: C1-C2-N4-C5 165°; C2-N4-C5-F6 -71°; O10-C11-N12-C13 63°; C11-N12-C13-C14 5° | 2.96

CC(=O)N[C@]1(F)CC[C@H]2CCC[C@]2(CC(=O)c2ccccc2)CC1:

- 1: C1-C2-N4-C5 -178°; C2-N4-C5-F6 179°; C12-C13-C14-C15 -68°; C13-C14-C15-O16 0°; C14-C15-C17-C18 -178° | 0.00
- 2: C1-C2-N4-C5 -179°; C2-N4-C5-F6 179°; C12-C13-C14-C15 -59°; C13-C14-C15-O16 -71°; C14-C15-C17-C18 14° | 0.42
- 3: C1-C2-N4-C5 167°; C2-N4-C5-F6 -65°; C12-C13-C14-C15 -68°; C13-C14-C15-O16 5°; C14-C15-C17-C18 -171° | 0.82
- 4: C1-C2-N4-C5 -165°; C2-N4-C5-F6 67°; C12-C13-C14-C15 -67°; C13-C14-C15-O16 0°; C14-C15-C17-C18 -178° | 2.17
- 5: C1-C2-N4-C5 -12°; C2-N4-C5-F6 -58°; C12-C13-C14-C15 -60°; C13-C14-C15-O16 -69°; C14-C15-C17-C18 6° | 2.51

CC(=O)N[C@]1(F)CC[C@@H]2CCC[C@]2(CC(=O)c2ccccc2)CC1:

- 1: C1-C2-N4-C5 -167°; C2-N4-C5-F6 73°; C12-C13-C14-C15 -70°; C13-C14-C15-O16 10°; C14-C15-C17-C18 173° | 0.00
- 2: C1-C2-N4-C5 -165°; C2-N4-C5-F6 77°; C12-C13-C14-C15 -66°; C13-C14-C15-O16 -77°; C14-C15-C17-C18 -179° | 0.19
- 3: C1-C2-N4-C5 178°; C2-N4-C5-F6 -178°; C12-C13-C14-C15 -70°; C13-C14-C15-O16 81°; C14-C15-C17-C18 170° | 0.59
- 4: C1-C2-N4-C5 176°; C2-N4-C5-F6 -177°; C12-C13-C14-C15 53°; C13-C14-C15-O16 -1°; C14-C15-C17-C18 0° | 1.06
- 5: C1-C2-N4-C5 167°; C2-N4-C5-F6 -72°; C12-C13-C14-C15 -67°; C13-C14-C15-O16 7°; C14-C15-C17-C18 178° | 1.24

CC(=O)N[C@]1(F)CN[C@H]([Si](C)(C)C)c2c(/C(Cl)=N/O)noc21:

- 1: C1-C2-N4-C5 -169°; C2-N4-C5-F6 71°; N8-C9-Si10-C11 -163°; C14-C15-C16-Cl17 -168°; C16-N18-O19-H40 -1° | 0.00
- 2: C1-C2-N4-C5 -167°; C2-N4-C5-F6 73°; N8-C9-Si10-C11 67°; C14-C15-C16-Cl17 46°; C16-N18-O19-H40 -180° | 0.73
- 3: C1-C2-N4-C5 167°; C2-N4-C5-F6 -176°; N8-C9-Si10-C11 -122°; C14-C15-C16-Cl17 -164°; C16-N18-O19-H40 -179°; hydrogen bond N8-H···O3 2.09 Å | 1.49
- 4: C1-C2-N4-C5 173°; C2-N4-C5-F6 160°; N8-C9-Si10-C11 159°; C14-C15-C16-Cl17 -150°; C16-N18-O19-H40 180°; hydrogen bond N8-H···O3 2.03 Å | 2.16
- 5: C1-C2-N4-C5 -166°; C2-N4-C5-F6 64°; N8-C9-Si10-C11 -129°; C14-C15-C16-Cl17 -168°; C16-N18-O19-H40 -178° | 2.18

CC(=O)N[C@]1(F)CN[C@H]([Si](C)(C)C)c2c(/C(Cl)=N\O)noc21:

- 1: C1-C2-N4-C5 174°; C2-N4-C5-F6 -170°; N8-C9-Si10-C11 71°; C14-C15-C16-Cl17 -135°; C16-N18-O19-H40 176° | 0.00
- 2: C1-C2-N4-C5 -167°; C2-N4-C5-F6 72°; N8-C9-Si10-C11 -64°; C14-C15-C16-Cl17 -134°; C16-N18-O19-H40 176° | 0.10
- 3: C1-C2-N4-C5 168°; C2-N4-C5-F6 178°; N8-C9-Si10-C11 -92°; C14-C15-C16-Cl17 -133°; C16-N18-O19-H40 179°; hydrogen bond N8-H···O3 2.05 Å | 1.79
- 4: C1-C2-N4-C5 171°; C2-N4-C5-F6 171°; N8-C9-Si10-C11 33°; C14-C15-C16-Cl17 -130°; C16-N18-O19-H40 179°; hydrogen bond N8-H···O3 2.04 Å | 1.83
- 5: C1-C2-N4-C5 173°; C2-N4-C5-F6 168°; N8-C9-Si10-C11 156°; C14-C15-C16-Cl17 63°; C16-N18-O19-H40 -180°; hydrogen bond N8-H···O3 2.03 Å | 2.67

CC(=O)N[C@]1(F)CN[C@@H]([Si](C)(C)C)c2c(/C(Cl)=N\O)noc21:

- 1: C1-C2-N4-C5 -171°; C2-N4-C5-F6 72°; N8-C9-Si10-C11 90°; C14-C15-C16-Cl17 129°; C16-N18-O19-H40 -179° | 0.00
- 2: C1-C2-N4-C5 -166°; C2-N4-C5-F6 72°; N8-C9-Si10-C11 -41°; C14-C15-C16-Cl17 126°; C16-N18-O19-H40 -178° | 0.58
- 3: C1-C2-N4-C5 -167°; C2-N4-C5-F6 70°; N8-C9-Si10-C11 84°; C14-C15-C16-Cl17 -63°; C16-N18-O19-H40 -180° | 0.61
- 4: C1-C2-N4-C5 168°; C2-N4-C5-F6 -172°; N8-C9-Si10-C11 173°; C14-C15-C16-Cl17 135°; C16-N18-O19-H40 -175° | 0.73